Conformers (computed, gas phase, atoms numbered as in the SMILES, hydrogens last, machine-learned potential, ±0.1 kcal/mol):

C=CCC/C(=N/COC(F)(F)F)OC:

conformer,shape,energy above the lowest (kcal/mol)
1,C1-C2-C3-C4 -114°; C2-C3-C4-C5 -72°; C3-C4-C5-N6 -6°; C5-N6-C7-O8 177°; N6-C7-O8-C9 -89°,0.00
2,C1-C2-C3-C4 117°; C2-C3-C4-C5 178°; C3-C4-C5-N6 -1°; C5-N6-C7-O8 180°; N6-C7-O8-C9 179°,0.24
3,C1-C2-C3-C4 119°; C2-C3-C4-C5 179°; C3-C4-C5-N6 -94°; C5-N6-C7-O8 178°; N6-C7-O8-C9 92°,0.94
4,C1-C2-C3-C4 -108°; C2-C3-C4-C5 70°; C3-C4-C5-N6 46°; C5-N6-C7-O8 -177°; N6-C7-O8-C9 -88°,1.06
5,C1-C2-C3-C4 -1°; C2-C3-C4-C5 -177°; C3-C4-C5-N6 -96°; C5-N6-C7-O8 176°; N6-C7-O8-C9 91°,1.18

C=CCC/C(=N/COc1ccccc1)OC:

conformer,shape,energy above the lowest (kcal/mol)
1,C1-C2-C3-C4 -119°; C2-C3-C4-C5 77°; C3-C4-C5-N6 14°; C5-N6-C7-O8 -171°; N6-C7-O8-C9 -73°,0.00
2,C1-C2-C3-C4 0°; C2-C3-C4-C5 179°; C3-C4-C5-N6 0°; C5-N6-C7-O8 -175°; N6-C7-O8-C9 -72°,0.25
3,C1-C2-C3-C4 117°; C2-C3-C4-C5 -180°; C3-C4-C5-N6 -2°; C5-N6-C7-O8 -72°; N6-C7-O8-C9 -72°,1.41